Acidities of CC(=O)c1coc(C(N)=O)n1 (calculated, gas phase, 298.15 K, ±0.5 kcal/mol):

| ion formed | atom | deprotonation enthalpy (kcal/mol) |
| --- | --- | --- |
| CC(=O)c1coc(C([NH-])=O)n1 | N | 348.6 |
| [CH2-]C(=O)c1coc(C(N)=O)n1 | C | 355.3 |